## Conformers (computed, isolated molecules, atoms numbered as in the SMILES, hydrogens last, ±0.4 kJ/mol)

### NS(=O)(=O)[C@]12CSC[C@@H]1CCCC[C@H]2Nc1ccccc1

conformer	shape	ΔE (kJ/mol)
1	H22-N1-S2-O3 -35°; N1-S2-C5-C6 -48°; C13-C14-N15-C16 -77°; C14-N15-C16-C17 130°	0.00
2	H22-N1-S2-O3 -92°; N1-S2-C5-C6 78°; C13-C14-N15-C16 -127°; C14-N15-C16-C17 155°	3.85
3	H22-N1-S2-O3 159°; N1-S2-C5-C6 -45°; C13-C14-N15-C16 -88°; C14-N15-C16-C17 -42°	5.60
4	H22-N1-S2-O3 -92°; N1-S2-C5-C6 78°; C13-C14-N15-C16 -104°; C14-N15-C16-C17 139°	5.66
5	H22-N1-S2-O3 163°; N1-S2-C5-C6 74°; C13-C14-N15-C16 -78°; C14-N15-C16-C17 9°; hydrogen bond N15-H···O4 2.27 Å	8.63

### NS(=O)(=O)[C@]12CSC[C@@H]1CCCC[C@@H]2Nc1ccccc1

conformer	shape	ΔE (kJ/mol)
1	H22-N1-S2-O3 38°; N1-S2-C5-C6 69°; C13-C14-N15-C16 65°; C14-N15-C16-C17 22°; hydrogen bond N15-H···O3 2.13 Å	0.00
2	H22-N1-S2-O3 166°; N1-S2-C5-C6 72°; C13-C14-N15-C16 118°; C14-N15-C16-C17 150°; hydrogen bond N15-H···O4 2.08 Å	3.28
3	H22-N1-S2-O3 158°; N1-S2-C5-C6 -71°; C13-C14-N15-C16 60°; C14-N15-C16-C17 -152°; hydrogen bond N15-H···O4 2.22 Å	11.94
4	H22-N1-S2-O3 -121°; N1-S2-C5-C6 39°; C13-C14-N15-C16 67°; C14-N15-C16-C17 -164°; hydrogen bond N15-H···O3 2.03 Å	12.77
5	H22-N1-S2-O3 160°; N1-S2-C5-C6 -65°; C13-C14-N15-C16 61°; C14-N15-C16-C17 31°; hydrogen bond N15-H···O4 2.20 Å	18.50

### NS(=O)(=O)[C@]12OC[C@@H]1CNCS2

conformer	shape	ΔE (kJ/mol)
1	H13-N1-S2-O3 179°; N1-S2-C5-O6 -60°; S2 on C5 axial; O6 on C5 equatorial; C7 on C8 equatorial	0.00
2	H13-N1-S2-O3 132°; N1-S2-C5-O6 -62°; S2 on C5 axial; O6 on C5 equatorial; C7 on C8 equatorial	8.92
3	H13-N1-S2-O3 177°; N1-S2-C5-O6 -60°; S2 on C5 axial; O6 on C5 equatorial; C7 on C8 equatorial	15.95
4	H13-N1-S2-O3 66°; N1-S2-C5-O6 -170°; hydrogen bond N1-H···N10 2.14 Å	22.96
5	H13-N1-S2-O3 -14°; N1-S2-C5-O6 -175°; S2 on C5 axial; O6 on C5 equatorial; C7 on C8 equatorial	27.61

### NS(=O)(=O)[C@H]1[C@H]2CCN[C@H]2C[C@H]1B(O)O

conformer	shape	ΔE (kJ/mol)
1	H16-N1-S2-O3 -134°; N1-S2-C5-C6 68°; C11-C12-B13-O14 22°; C12-B13-O14-H29 10°; C12-B13-O15-H30 -9°; hydrogen bond O14-H···N9 1.86 Å	0.00
2	H16-N1-S2-O3 -178°; N1-S2-C5-C6 70°; C11-C12-B13-O14 -155°; C12-B13-O14-H29 -9°; C12-B13-O15-H30 11°; hydrogen bond O15-H···N9 1.87 Å	7.06
3	H16-N1-S2-O3 3°; N1-S2-C5-C6 -55°; C11-C12-B13-O14 -164°; C12-B13-O14-H29 -3°; C12-B13-O15-H30 -176°; hydrogen bond O14-H···O3 2.10 Å	8.79
4	H16-N1-S2-O3 -26°; N1-S2-C5-C6 177°; C11-C12-B13-O14 27°; C12-B13-O14-H29 -180°; C12-B13-O15-H30 -176°; hydrogen bond N1-H···O15 2.29 Å	30.21
5	H16-N1-S2-O3 9°; N1-S2-C5-C6 49°; C11-C12-B13-O14 -139°; C12-B13-O14-H29 -176°; C12-B13-O15-H30 -179°	42.56

### NS(=O)(=O)[C@H]1[C@H]2CCN[C@H]2C[C@@H]1B(O)O

conformer	shape	ΔE (kJ/mol)
1	H16-N1-S2-O3 -1°; N1-S2-C5-C6 -82°; C11-C12-B13-O14 45°; C12-B13-O14-H29 179°; C12-B13-O15-H30 -4°; hydrogen bond O15-H···O4 1.81 Å	0.00
2	H16-N1-S2-O3 -1°; N1-S2-C5-C6 53°; C11-C12-B13-O14 -48°; C12-B13-O14-H29 -177°; C12-B13-O15-H30 8°	12.52
3	H16-N1-S2-O3 -133°; N1-S2-C5-C6 -71°; C11-C12-B13-O14 -61°; C12-B13-O14-H29 -179°; C12-B13-O15-H30 5°	19.75
4	H16-N1-S2-O3 129°; N1-S2-C5-C6 56°; C11-C12-B13-O14 -56°; C12-B13-O14-H29 -176°; C12-B13-O15-H30 178°	23.49
5	H16-N1-S2-O3 -131°; N1-S2-C5-C6 -78°; C11-C12-B13-O14 -56°; C12-B13-O14-H29 -178°; C12-B13-O15-H30 2°	23.61

### NS(=O)(=O)[C@H]1[C@H]2CCN[C@@H]2C[C@@H]1B(O)O

conformer	shape	ΔE (kJ/mol)
1	H16-N1-S2-O3 -175°; N1-S2-C5-C6 69°; C11-C12-B13-O14 1°; C12-B13-O14-H29 179°; C12-B13-O15-H30 -2°; hydrogen bond O15-H···O4 1.96 Å	0.00
2	H16-N1-S2-O3 50°; N1-S2-C5-C6 68°; C11-C12-B13-O14 -176°; C12-B13-O14-H29 -4°; C12-B13-O15-H30 0°; hydrogen bond O14-H···O4 1.98 Å	7.69
3	H16-N1-S2-O3 -174°; N1-S2-C5-C6 69°; C11-C12-B13-O14 3°; C12-B13-O14-H29 1°; C12-B13-O15-H30 -4°; hydrogen bond O15-H···O4 1.96 Å	12.05
4	H16-N1-S2-O3 -1°; N1-S2-C5-C6 69°; C11-C12-B13-O14 71°; C12-B13-O14-H29 -178°; C12-B13-O15-H30 179°	21.02
5	H16-N1-S2-O3 -175°; N1-S2-C5-C6 -176°; C11-C12-B13-O14 -155°; C12-B13-O14-H29 -180°; C12-B13-O15-H30 178°	23.07